Distorted molecules: calculated positions (Å) and forces (eV/Å, ±0.009); atoms in the order of the SMILES, hydrogens last

O=[N+]([O-])C/C(O)=C/C1CCC1

Energy above the relaxed shape: 5.077 eV

atom x y z Fx Fy Fz
O1 1.631 1.405 3.853 13.283 2.495 5.524
N2 0.644 1.164 3.519 -15.206 -1.245 -8.394
O3 -0.338 0.606 4.023 0.277 -1.147 1.910
C4 0.091 1.711 2.073 0.701 2.487 0.074
C5 -0.457 0.630 1.177 0.723 0.044 -2.400
O6 -1.659 -0.025 1.572 3.160 1.619 2.797
C7 0.181 0.459 -0.067 -3.325 -2.854 4.017
C8 -0.211 -0.694 -0.990 -0.439 2.743 4.250
C9 -0.544 -0.089 -2.291 0.290 -2.953 -3.006
C10 -0.056 -1.526 -2.824 7.071 6.650 1.991
C11 0.929 -1.732 -1.439 -7.454 5.348 -3.625
H12 1.049 2.190 1.618 -1.875 -0.774 0.623
H13 -0.731 2.570 2.326 2.058 -2.160 -0.271
H14 -1.456 0.105 2.602 -1.386 -0.849 -2.441
H15 1.013 1.029 -0.226 2.066 1.393 -0.596
H16 -1.169 -1.032 -0.462 1.484 -0.613 -1.088
H17 -1.610 0.039 -2.538 0.678 0.776 0.228
H18 0.215 0.633 -2.716 -1.285 -0.395 0.738
H19 0.604 -1.382 -3.619 0.670 -0.337 -1.771
H20 -0.654 -2.228 -2.929 -5.757 -6.120 -0.887
H21 1.708 -1.134 -1.616 3.757 0.990 -0.153
H22 0.749 -2.600 -1.054 0.508 -5.094 2.481

Bond to hydrogen, length, relaxed length, force on H away from its neighbour:
C4–H12 1.164 1.082 -2.106
C4–H13 1.216 1.089 -2.975
O6–H14 1.058 0.965 -2.747
C7–H15 1.021 1.083 2.554
C8–H16 1.145 1.090 -1.563
C9–H17 1.102 1.088 -0.617
C9–H18 1.130 1.090 -1.392
C10–H19 1.043 1.088 1.727
C10–H20 0.928 1.088 8.439
C11–H21 0.998 1.090 3.553
C11–H22 0.966 1.088 5.469

Cc1ccc(CN(C=O)Cc2ccncc2)cc1

Energy above the relaxed shape: 0.713 eV

atom x y z Fx Fy Fz
C1 3.859 0.009 1.145 0.577 2.285 0.775
C2 2.441 -0.385 1.128 -1.052 -1.689 -2.271
C3 1.924 -1.012 -0.069 -1.066 0.876 2.206
C4 0.593 -1.436 -0.131 -0.006 0.648 1.388
C5 -0.266 -1.257 1.002 1.654 0.426 -1.201
C6 -1.720 -1.617 0.853 0.002 -1.227 3.021
N7 -2.406 -0.942 -0.174 -0.449 1.631 -0.670
C8 -3.031 -1.590 -1.173 0.516 -0.864 0.185
O9 -3.596 -1.092 -2.109 -0.619 0.805 -0.757
C10 -2.473 0.539 -0.146 0.653 -0.650 0.341
C11 -1.255 1.192 -0.788 -0.395 -0.291 -1.078
C12 -0.340 1.955 -0.060 -1.438 -0.557 0.100
C13 0.730 2.487 -0.727 0.138 0.294 1.249
N14 0.951 2.285 -1.992 2.128 0.941 -1.151
C15 0.131 1.583 -2.720 -2.230 -0.831 1.025
C16 -1.040 1.024 -2.187 1.289 0.899 1.920
C17 0.298 -0.650 2.150 -3.406 -1.915 -1.045
C18 1.582 -0.284 2.202 2.301 0.978 0.368
H19 4.015 0.794 1.945 -0.104 -0.657 -0.914
H20 4.175 0.452 0.176 -0.129 -0.415 0.630
H21 4.517 -0.786 1.431 0.348 -0.653 -0.121
H22 2.518 -1.042 -0.931 0.856 -0.204 -1.009
H23 0.194 -1.821 -1.056 -0.070 -0.143 -0.109
H24 -1.803 -2.720 0.675 -0.060 0.881 0.111
H25 -2.186 -1.415 1.906 0.367 -0.322 -1.744
H26 -2.938 -2.671 -1.088 0.016 -0.456 0.205
H27 -2.536 0.780 0.914 0.010 0.343 -0.003
H28 -3.389 0.832 -0.643 -0.066 0.011 -0.130
H29 -0.529 2.145 0.987 0.205 -0.033 0.064
H30 1.435 3.089 -0.174 0.231 0.134 -0.084
H31 0.328 1.468 -3.742 0.463 -0.079 -1.286
H32 -1.706 0.475 -2.779 -0.887 -0.692 -0.679
H33 -0.352 -0.592 3.010 0.019 0.310 0.233
H34 1.957 0.148 3.107 0.200 0.215 0.428

Bond to hydrogen, length, relaxed length, force on H away from its neighbour:
C1–H19 1.132 1.089 -1.116
C1–H20 1.111 1.088 -0.751
C1–H21 1.071 1.090 0.666
C3–H22 1.047 1.082 1.322
C4–H23 1.078 1.084 0.170
C6–H24 1.120 1.091 -0.881
C6–H25 1.169 1.093 -1.773
C8–H26 1.088 1.100 0.470
C10–H27 1.089 1.091 0.072
C10–H28 1.083 1.089 0.119
C12–H29 1.081 1.081 0.020
C13–H30 1.079 1.083 0.183
C15–H31 1.047 1.082 1.351
C16–H32 1.047 1.082 1.311
C17–H33 1.080 1.083 0.191
C18–H34 1.071 1.082 0.519